## Calculated conformers (gas phase, atoms numbered as in the SMILES, hydrogens last, machine-learned potential, ±0.1 kcal/mol)

### C#C[C@@](CO)(Cc1ccsn1)[C@H]1CCNC[C@H]1C(N)=O

conformer  shape                                                                                                                                                                                                  relative energy (kcal/mol)
1          C2-C3-C4-O5 164°; C3-C4-O5-H24 -81°; C2-C3-C6-C7 -62°; C3-C6-C7-C8 92°; C2-C3-C12-C13 179°; C3 on C12 equatorial; C18 on C17 axial; hydrogen bond O5-H···N11 2.03 Å; hydrogen bond N19-H···N15 2.02 Å  0.00
2          C2-C3-C4-O5 71°; C3-C4-O5-H24 84°; C2-C3-C6-C7 -170°; C3-C6-C7-C8 -117°; C2-C3-C12-C13 -172°; C3 on C12 equatorial; C18 on C17 axial; hydrogen bond O5-H···N11 2.05 Å                                  1.98
3          C2-C3-C4-O5 57°; C3-C4-O5-H24 -60°; C2-C3-C6-C7 65°; C3-C6-C7-C8 175°; C2-C3-C12-C13 68°; C3 on C12 equatorial; C18 on C17 axial; hydrogen bond N19-H···N15 2.02 Å                                     2.68
4          C2-C3-C4-O5 61°; C3-C4-O5-H24 -74°; C2-C3-C6-C7 66°; C3-C6-C7-C8 -76°; C2-C3-C12-C13 -42°; C3 on C12 equatorial; C18 on C17 axial; hydrogen bond N19-H···N15 2.00 Å                                    3.15
5          C2-C3-C4-O5 -173°; C3-C4-O5-H24 -67°; C2-C3-C6-C7 -178°; C3-C6-C7-C8 -119°; C2-C3-C12-C13 -171°; C3 on C12 equatorial; C18 on C17 axial; hydrogen bond O5-H···N11 1.90 Å                               3.92

### C#C[C@@](CO)(c1nnns1)N(C)[C@@](N)([C@@H](C)[N+](=O)[O-])C(F)(F)NC

conformer  shape                                                                                                                                                             relative energy (kcal/mol)
1          C2-C3-C4-O5 -175°; C3-C4-O5-H28 42°; C2-C3-C6-N7 20°; C2-C3-N11-C12 62°; C3-N11-C13-N14 -18°; hydrogen bond O5-H···N11 2.19 Å; hydrogen bond N14-H···O19 2.19 Å   0.00
2          C2-C3-C4-O5 62°; C3-C4-O5-H28 -61°; C2-C3-C6-N7 -12°; C2-C3-N11-C12 -46°; C3-N11-C13-N14 36°; hydrogen bond N14-H···O18 2.10 Å                                    0.35
3          C2-C3-C4-O5 -174°; C3-C4-O5-H28 -50°; C2-C3-C6-N7 -171°; C2-C3-N11-C12 78°; C3-N11-C13-N14 -7°; hydrogen bond O5-H···N7 2.02 Å; hydrogen bond N14-H···O19 2.17 Å  1.09
4          C2-C3-C4-O5 -63°; C3-C4-O5-H28 -76°; C2-C3-C6-N7 -82°; C2-C3-N11-C12 172°; C3-N11-C13-N14 179°; hydrogen bond N14-H···O19 2.08 Å                                  1.29
5          C2-C3-C4-O5 -179°; C3-C4-O5-H28 40°; C2-C3-C6-N7 28°; C2-C3-N11-C12 61°; C3-N11-C13-N14 176°; hydrogen bond O5-H···N11 2.24 Å; hydrogen bond N23-H···N7 1.96 Å    2.03

### C#C[C@@](CO)(c1nnns1)N(C)[C@](N)([C@H](C)[N+](=O)[O-])C(F)(F)NC

conformer  shape                                                                                                                                                            relative energy (kcal/mol)
1          C2-C3-C4-O5 -52°; C3-C4-O5-H28 58°; C2-C3-C6-N7 -25°; C2-C3-N11-C12 107°; C3-N11-C13-N14 -36°; hydrogen bond N14-H···O18 2.23 Å                                  0.00
2          C2-C3-C4-O5 -176°; C3-C4-O5-H28 47°; C2-C3-C6-N7 16°; C2-C3-N11-C12 58°; C3-N11-C13-N14 -49°; hydrogen bond O5-H···N11 2.27 Å; hydrogen bond N14-H···O18 2.16 Å  1.34
3          C2-C3-C4-O5 67°; C3-C4-O5-H28 -64°; C2-C3-C6-N7 4°; C2-C3-N11-C12 75°; C3-N11-C13-N14 -43°; hydrogen bond N14-H···O19 2.28 Å                                     2.94
4          C2-C3-C4-O5 63°; C3-C4-O5-H28 -172°; C2-C3-C6-N7 0°; C2-C3-N11-C12 86°; C3-N11-C13-N14 -19°                                                                      4.67
5          C2-C3-C4-O5 149°; C3-C4-O5-H28 62°; C2-C3-C6-N7 169°; C2-C3-N11-C12 -27°; C3-N11-C13-N14 -18°; hydrogen bond O5-H···N14 1.87 Å; hydrogen bond N14-H···N7 2.18 Å  5.07

### C#C[C@@H](CO)[C@@H](C(C)(C)c1cnsc1)S(N)(=O)=O

conformer  shape                                                                                                                                                            relative energy (kcal/mol)
1          C2-C3-C4-O5 -164°; C3-C4-O5-H23 -102°; C2-C3-C6-C7 74°; C3-C6-C7-C8 -153°; C6-C7-C10-C11 -77°; hydrogen bond O5-H···O17 2.02 Å; hydrogen bond N16-H···O5 2.02 Å  0.00
2          C2-C3-C4-O5 55°; C3-C4-O5-H23 94°; C2-C3-C6-C7 145°; C3-C6-C7-C8 53°; C6-C7-C10-C11 69°; hydrogen bond O5-H···O17 2.02 Å; hydrogen bond N16-H···O5 2.02 Å        0.05
3          C2-C3-C4-O5 62°; C3-C4-O5-H23 84°; C2-C3-C6-C7 74°; C3-C6-C7-C8 -39°; C6-C7-C10-C11 -78°; hydrogen bond O5-H···O17 1.95 Å                                        1.61
4          C2-C3-C4-O5 -64°; C3-C4-O5-H23 66°; C2-C3-C6-C7 141°; C3-C6-C7-C8 168°; C6-C7-C10-C11 84°                                                                        2.22
5          C2-C3-C4-O5 -168°; C3-C4-O5-H23 -81°; C2-C3-C6-C7 127°; C3-C6-C7-C8 65°; C6-C7-C10-C11 60°; hydrogen bond O5-H···O18 1.95 Å                                      2.55

### C#C[C@@H](CO)[C@H](C(C)(C)c1cnsc1)S(N)(=O)=O

conformer  shape                                                                                                                                                         relative energy (kcal/mol)
1          C2-C3-C4-O5 178°; C3-C4-O5-H23 -89°; C2-C3-C6-C7 62°; C3-C6-C7-C8 30°; C6-C7-C10-C11 87°; hydrogen bond O5-H···O18 2.07 Å                                     0.00
2          C2-C3-C4-O5 -172°; C3-C4-O5-H23 -170°; C2-C3-C6-C7 88°; C3-C6-C7-C8 -53°; C6-C7-C10-C11 -73°                                                                  0.66
3          C2-C3-C4-O5 56°; C3-C4-O5-H23 93°; C2-C3-C6-C7 57°; C3-C6-C7-C8 156°; C6-C7-C10-C11 69°; hydrogen bond O5-H···O18 1.93 Å; hydrogen bond N16-H···O5 2.19 Å     0.85
4          C2-C3-C4-O5 -164°; C3-C4-O5-H23 -83°; C2-C3-C6-C7 -57°; C3-C6-C7-C8 82°; C6-C7-C10-C11 96°; hydrogen bond O5-H···O17 1.98 Å; hydrogen bond N16-H···O5 2.14 Å  1.40
5          C2-C3-C4-O5 -177°; C3-C4-O5-H23 -89°; C2-C3-C6-C7 57°; C3-C6-C7-C8 -82°; C6-C7-C10-C11 130°; hydrogen bond O5-H···O17 2.01 Å                                  1.82

### C#C[C@@H](CO)[C@@H]1CCCCNC1

conformer  shape                                                  relative energy (kcal/mol)
1          C2-C3-C4-O5 -62°; C3-C4-O5-H17 59°; C2-C3-C6-C7 61°    0.00
2          C2-C3-C4-O5 -61°; C3-C4-O5-H17 57°; C2-C3-C6-C7 -69°   0.33
3          C2-C3-C4-O5 65°; C3-C4-O5-H17 -60°; C2-C3-C6-C7 -171°  0.49
4          C2-C3-C4-O5 -61°; C3-C4-O5-H17 58°; C2-C3-C6-C7 -70°   0.64
5          C2-C3-C4-O5 -180°; C3-C4-O5-H17 176°; C2-C3-C6-C7 61°  0.68